## Computed bond dissociation enthalpies of COC(=O)C=CP (gas phase, 298.15 K, from a machine-learned potential, ±1.8 kJ/mol)

bond: radicals formed, bond dissociation enthalpy (kJ/mol)
- C-H: COC(=O)[C]=CP + hydrogen atom ([H]), 463.0
- C-H: COC(=O)C=[C]P + hydrogen atom ([H]), 439.7
- C-C: CO[C]=O + [CH]=CP, 437.2
- C-O: methoxy radical (C[O]) + O=[C]C=CP, 419.9
- C-H: [CH2]OC(=O)C=CP + hydrogen atom ([H]), 414.5
- C-O: methyl radical ([CH3]) + [O]C(=O)C=CP, 370.2
- C-P: [CH]=CC(=O)OC + [PH2], 350.1
- P-H: COC(=O)C=C[PH] + hydrogen atom ([H]), 319.9